A relaxed molecule: computed positions (nm); atoms in the order of the SMILES, hydrogens last

# CC(=O)C[C@@H](Br)CC[C@@H]1CO1

C1: at (0.1872, 0.2710, -0.2876)
C2: at (0.1893, 0.1518, -0.1963)
O3: at (0.2921, 0.0989, -0.1605)
C4: at (0.0545, 0.0974, -0.1518)
C5: at (0.0569, 0.0460, -0.0096)
Br6: at (0.0806, 0.2009, 0.1094)
C7: at (-0.0680, -0.0303, 0.0291)
C8: at (-0.0616, -0.0930, 0.1676)
C9: at (-0.1842, -0.1741, 0.1965)
C10: at (-0.1773, -0.3020, 0.2665)
O11: at (-0.1956, -0.2974, 0.1245)
H12: at (0.1433, 0.3554, -0.2342)
H13: at (0.1235, 0.2508, -0.3738)
H14: at (0.2878, 0.2956, -0.3200)
H15: at (-0.0241, 0.1719, -0.1647)
H16: at (0.0313, 0.0136, -0.2186)
H17: at (0.1468, -0.0131, 0.0065)
H18: at (-0.0813, -0.1102, -0.0446)
H19: at (-0.1548, 0.0356, 0.0212)
H20: at (-0.0512, -0.0153, 0.2435)
H21: at (0.0260, -0.1579, 0.1744)
H22: at (-0.2776, -0.1189, 0.2018)
H23: at (-0.0807, -0.3389, 0.2985)
H24: at (-0.2629, -0.3377, 0.3224)

Bonds of each atom but hydrogen, with their lengths:
C1: C2 0.1502, H12 0.1091, H13 0.1091, H14 0.1085
C2: C1 0.1502, O3 0.1210, C4 0.1520
O3: C2 0.1210
C4: C2 0.1520, C5 0.1512, H15 0.1091, H16 0.1096
C5: C4 0.1512, Br6 0.1968, C7 0.1514, H17 0.1088
Br6: C5 0.1968
C7: C5 0.1514, C8 0.1522, H18 0.1095, H19 0.1093
C8: C7 0.1522, C9 0.1498, H20 0.1091, H21 0.1092
C9: C8 0.1498, C10 0.1460, O11 0.1432, H22 0.1086
C10: C9 0.1460, O11 0.1432, H23 0.1082, H24 0.1083
O11: C9 0.1432, C10 0.1432

Double bond: C2=O3

C5 [C@@H]: H17, Br6, C7 clockwise seen from C4